## Hydrogenation of the C#C bond to C=C with [H][H] by substituent (calculated, isolated molecules, 298.15 K, machine-learned potential, ±2 kJ/mol)

substituent: molecule; product; reaction enthalpy (kJ/mol)
bromo: COCC#CCBr; COCC=CCBr; -181
acetoxy: COCC#CCOC(C)=O; COCC=CCOC(C)=O; -180
carboxy: COCC#CCC(=O)O; COCC=CCC(=O)O; -177
acetamido: COCC#CCNC(C)=O; COCC=CCNC(C)=O; -176
carbamoyl: COCC#CCC(N)=O; COCC=CCC(N)=O; -171